## Tautomers, calculated (gas phase, 298.15 K, ±0.5 kcal/mol)

tautomer A                    tautomer B                 ΔH (A to B) (kcal/mol)  ΔG (A to B) (kcal/mol)
O=CCOC(O)=CCl                 O=CCOC(=O)CCl              -22.8                   -23.0
OC=COC(O)=CCl                 O=CCOC(=O)CCl              -29.5                   -29.4
O=C(CCl)OC=CO                 O=CCOC(=O)CCl              -6.4                    -6.2
CSC1=CC(CN)=CC(=Cc2ccccc2)N1  CSc1cc(CN)cc(Cc2ccccc2)n1  -19.8                   -19.5
COc1cnc(=O)[nH]c1C(F)F        COc1cnc(O)nc1C(F)F         -5.7                    -5.0
COc1c[nH]c(=O)nc1C(F)F        COc1cnc(O)nc1C(F)F         -4.6                    -4.3